# Calculated conformers of C[S@@](=O)COC(=O)/C=C\F (isolated molecules, atoms numbered as in the SMILES, hydrogens last, ±0.4 kJ/mol)

conformer: shape, relative energy (kJ/mol)
1: C1-S2-C4-O5 -54°; S2-C4-O5-C6 105°; C4-O5-C6-O7 0°; O5-C6-C8-C9 179°, 0.00
2: C1-S2-C4-O5 63°; S2-C4-O5-C6 91°; C4-O5-C6-O7 3°; O5-C6-C8-C9 10°, 0.23
3: C1-S2-C4-O5 170°; S2-C4-O5-C6 -84°; C4-O5-C6-O7 -2°; O5-C6-C8-C9 179°, 1.16
4: C1-S2-C4-O5 65°; S2-C4-O5-C6 88°; C4-O5-C6-O7 0°; O5-C6-C8-C9 179°, 1.78